Bonds broken and formed, computed (gas phase, 298.15 K, bond dissociation enthalpies in kcal/mol, machine-learned potential, ±0.6 kcal/mol):

CC(=O)Oc1ccc(Cc2ccccc2)[nH]1 + CCl → COc1ccc(Cc2ccccc2)[nH]1 + CC(=O)Cl
Broken: O-C in CC(=O)Oc1ccc(Cc2ccccc2)[nH]1 56.9, C-Cl in CCl 83.6
Formed: O-C in COc1ccc(Cc2ccccc2)[nH]1 45.2, C-Cl in CC(=O)Cl 84.2
ΔH = 140.5 - 129.4 = 11.1 kcal/mol

O=Cc1ncccc1[N+](=O)[O-] + ClCl → O=CCl + O=[N+]([O-])c1cccnc1Cl
Broken: C-C in O=Cc1ncccc1[N+](=O)[O-] 87.8, Cl-Cl in ClCl 57.8
Formed: C-Cl in O=CCl 82.9, C-Cl in O=[N+]([O-])c1cccnc1Cl 88.1
ΔH = 145.6 - 171.0 = -25.4 kcal/mol